Molecules relaxed and distorted, calculated positions (bohr). Atoms in the order of the SMILES, hydrogens last

FC[C@@H]1C[C@@H]1/C=C/[SiH3]

0.1524 hartree higher:
atom  x (bohr)  y (bohr)  z (bohr)
F1    2.197     -3.428    -3.631
C2    3.350     -1.798    -1.864
C3    2.484     0.984     -2.647
C4    2.551     2.869     -0.343
C5    0.162     2.051     -1.619
C6    -1.603    0.478     -0.257
C7    -1.933    -0.025    1.810
Si8   -4.380    -1.688    3.500
H9    2.609     -2.151    -0.057
H10   5.185     -1.880    -2.038
H11   3.557     1.321     -4.159
H12   3.439     4.740     -0.836
H13   3.070     2.126     1.521
H14   -0.496    3.598     -2.864
H15   -3.436    -0.289    -1.831
H16   -0.569    0.940     3.518
H17   -6.144    -0.606    5.472
H18   -3.682    -4.097    4.786
H19   -6.262    -2.582    1.483

Relaxed:
atom  x (bohr)  y (bohr)  z (bohr)
F1    1.969     -3.385    -3.658
C2    3.168     -1.807    -1.927
C3    2.621     0.886     -2.535
C4    2.629     2.772     -0.406
C5    0.178     2.086     -1.646
C6    -1.780    0.560     -0.352
C7    -1.924    0.103     2.136
Si8   -4.460    -1.859    3.539
H9    2.472     -2.303    -0.054
H10   5.185     -2.205    -2.036
H11   3.322     1.518     -4.346
H12   3.409     4.622     -0.758
H13   2.974     2.040     1.469
H14   -0.577    3.463     -2.955
H15   -3.201    -0.244    -1.597
H16   -0.504    0.946     3.356
H17   -5.932    -0.387    5.399
H18   -3.396    -4.071    4.868
H19   -6.152    -2.733    1.501

CC(C)(C)/C=N\C(=O)CCC#N

Relaxed:
atom  x (bohr)  y (bohr)  z (bohr)
C1    1.854     1.682     0.394
C2    1.186     1.457     -2.401
C3    -0.742    3.500     -3.131
C4    3.577     1.768     -3.993
C5    0.023     -1.066    -3.083
N6    -1.413    -2.498    -1.803
C7    -2.406    -2.014    0.578
O8    -4.121    -0.541    0.941
C9    -1.426    -3.779    2.607
C10   -2.446    -3.098    5.215
C11   -1.319    -0.765    6.185
N12   -0.363    1.055     6.925
H13   3.082     0.139     0.996
H14   2.875     3.443     0.704
H15   0.197     1.728     1.605
H16   -2.454    3.310     -2.006
H17   0.076     5.362     -2.800
H18   -1.247    3.366     -5.124
H19   4.983     0.338     -3.518
H20   4.408     3.621     -3.651
H21   3.156     1.619     -6.006
H22   0.443     -1.722    -4.991
H23   0.633     -3.781    2.577
H24   -2.029    -5.683    2.101
H25   -2.039    -4.606    6.552
H26   -4.483    -2.840    5.121

0.3692 hartree higher:
atom  x (bohr)  y (bohr)  z (bohr)
C1    1.570     1.577     0.287
C2    1.098     1.495     -2.590
C3    -0.318    3.568     -3.393
C4    3.656     1.781     -3.754
C5    0.057     -0.792    -3.170
N6    -1.297    -2.555    -1.838
C7    -2.524    -1.973    0.815
O8    -4.137    -0.522    1.259
C9    -1.433    -3.991    2.476
C10   -2.367    -3.450    5.070
C11   -1.293    -0.574    6.187
N12   -0.381    0.926     6.784
H13   3.222     0.098     1.009
H14   2.818     3.728     0.826
H15   0.264     1.640     1.643
H16   -2.462    3.255     -1.952
H17   0.038     5.320     -2.780
H18   -1.134    3.108     -5.260
H19   5.083     0.220     -3.521
H20   4.442     3.918     -3.571
H21   3.278     1.600     -5.984
H22   0.469     -1.842    -5.254
H23   0.569     -3.644    2.558
H24   -1.873    -5.660    2.274
H25   -2.072    -4.599    6.388
H26   -4.194    -2.767    5.255